**Calculated conformers (gas phase, atoms numbered as in the SMILES, hydrogens last, machine-learned potential, ±0.4 kJ/mol)**

**S[C@H]1CO[C@H](c2ccccc2)C1**

| conformer | shape | ΔE (kJ/mol) |
| --- | --- | --- |
| 1 | H13-S1-C2-C3 -60°; O4-C5-C6-C7 175° | 0.0 |
| 2 | H13-S1-C2-C3 -43°; O4-C5-C6-C7 -17° | 0.4 |
| 3 | H13-S1-C2-C3 69°; O4-C5-C6-C7 174° | 0.9 |
| 4 | H13-S1-C2-C3 171°; O4-C5-C6-C7 -8° | 2.1 |
| 5 | H13-S1-C2-C3 -175°; O4-C5-C6-C7 163° | 2.4 |

**S[C@H]1CO[C@@H](c2ccccc2)C1**

| conformer | shape | ΔE (kJ/mol) |
| --- | --- | --- |
| 1 | H13-S1-C2-C3 -62°; O4-C5-C6-C7 -157° | 0.0 |
| 2 | H13-S1-C2-C3 -60°; O4-C5-C6-C7 -1° | 0.6 |
| 3 | H13-S1-C2-C3 68°; O4-C5-C6-C7 -158° | 1.0 |
| 4 | H13-S1-C2-C3 171°; O4-C5-C6-C7 21° | 2.8 |
| 5 | H13-S1-C2-C3 66°; O4-C5-C6-C7 45° | 3.0 |

**C[Si](C)(C)[C@H]1CCc2ncccc2C1**

| conformer | shape | ΔE (kJ/mol) |
| --- | --- | --- |
| 1 | C1-Si2-C5-C6 62° | 0.0 |
| 2 | C1-Si2-C5-C6 -176° | 10.8 |

**FC(F)(F)[C@H]1CCC[C@@H](C2CC2)C1**

| conformer | shape | ΔE (kJ/mol) |
| --- | --- | --- |
| 1 | F1-C2-C5-C6 58°; C8-C9-C10-C11 -153°; C2 on C5 equatorial; C10 on C9 equatorial | 0.0 |
| 2 | F1-C2-C5-C6 178°; C8-C9-C10-C11 46°; C2 on C5 equatorial; C10 on C9 equatorial | 7.0 |
| 3 | F1-C2-C5-C6 -62°; C8-C9-C10-C11 78°; C2 on C5 equatorial; C10 on C9 equatorial | 7.3 |
| 4 | F1-C2-C5-C6 -66°; C8-C9-C10-C11 -155° | 25.6 |
| 5 | F1-C2-C5-C6 -66°; C8-C9-C10-C11 79° | 31.5 |

**COc1ccc(CN(C)/C=C\S)cc1**

| conformer | shape | ΔE (kJ/mol) |
| --- | --- | --- |
| 1 | C1-O2-C3-C4 1°; C5-C6-C7-N8 -29°; C6-C7-N8-C9 -73°; C7-N8-C10-C11 -71°; C10-C11-S12-H27 -14° | 0.0 |
| 2 | C1-O2-C3-C4 0°; C5-C6-C7-N8 -87°; C6-C7-N8-C9 -63°; C7-N8-C10-C11 77°; C10-C11-S12-H27 14° | 0.2 |
| 3 | C1-O2-C3-C4 0°; C5-C6-C7-N8 -94°; C6-C7-N8-C9 62°; C7-N8-C10-C11 -77°; C10-C11-S12-H27 -14° | 0.3 |
| 4 | C1-O2-C3-C4 1°; C5-C6-C7-N8 -75°; C6-C7-N8-C9 -64°; C7-N8-C10-C11 28°; C10-C11-S12-H27 -147° | 5.3 |

**C=C/C=N/C[N+](=O)[O-]**

| conformer | shape | ΔE (kJ/mol) |
| --- | --- | --- |
| 1 | C1-C2-C3-N4 180°; C3-N4-C5-N6 -112°; N4-C5-N6-O7 -135° | 0.0 |
| 2 | C1-C2-C3-N4 180°; C3-N4-C5-N6 -180°; N4-C5-N6-O7 -90° | 7.2 |
| 3 | C1-C2-C3-N4 -2°; C3-N4-C5-N6 -112°; N4-C5-N6-O7 -136° | 10.7 |
| 4 | C1-C2-C3-N4 0°; C3-N4-C5-N6 180°; N4-C5-N6-O7 90° | 18.4 |